**Calculated tautomers (isolated molecules, 298.15 K, ±1.7 kJ/mol)**

| tautomer A | tautomer B | ΔH (A to B) (kJ/mol) | ΔG (A to B) (kJ/mol) |
| --- | --- | --- | --- |
| C#CCC=C(O)ON=C | C#CCCC(=O)ON=C | -92 | -92 |
| C=CCC=C(O)ON=C | C=CCCC(=O)ON=C | -89 | -87 |
| C=NOC(O)=CC#CC | C=NOC(=O)CC#CC | -64 | -65 |